Bonds broken and formed (computed, gas phase, 298.15 K, bond dissociation enthalpies in kcal/mol, ±0.5 kcal/mol)

CCCCCCC(C)=O + hydrogen chloride (Cl) → CC(=O)CCCCl + propane (CCC); broken C-C in CCCCCCC(C)=O 88.9, Cl-H in hydrogen chloride (Cl) 103.0; formed C-Cl in CC(=O)CCCCl 86.1, C-H in propane (CCC) 101.4; ΔH 191.9 - 187.5 = 4.4 kcal/mol

CCCC#CCC(C)C + bromine (BrBr) → hydrogen bromide (Br) + CC(C)CC#CCC(C)Br; broken H-C in CCCC#CCC(C)C 99.8, Br-Br in bromine (BrBr) 46.0; formed H-Br in hydrogen bromide (Br) 87.2, C-Br in CC(C)CC#CCC(C)Br 72.2; ΔH 145.8 - 159.4 = -13.6 kcal/mol

CC(C)CNC(=O)OCC1CC1 + chloromethane (CCl) → CC(C)(C)CNC(=O)OCC1CC1 + hydrogen chloride (Cl); broken C-H in CC(C)CNC(=O)OCC1CC1 97.1, C-Cl in chloromethane (CCl) 83.6; formed C-C in CC(C)(C)CNC(=O)OCC1CC1 88.0, H-Cl in hydrogen chloride (Cl) 103.0; ΔH 180.7 - 191.0 = -10.3 kcal/mol

Clc1ncc(C2CC2)cn1 + hydrogen chloride (Cl) → Clc1ncc(C2(Cl)CC2)cn1 + hydrogen ([H][H]); broken C-H in Clc1ncc(C2CC2)cn1 98.1, Cl-H in hydrogen chloride (Cl) 103.0; formed C-Cl in Clc1ncc(C2(Cl)CC2)cn1 80.2, H-H in hydrogen ([H][H]) 104.1; ΔH 201.1 - 184.3 = 16.8 kcal/mol

COC(=O)c1cc(C2CC2)nc([N+](=O)[O-])c1 + hydrogen chloride (Cl) → chlorocyclopropane (ClC1CC1) + COC(=O)c1ccnc([N+](=O)[O-])c1; broken C-C in COC(=O)c1cc(C2CC2)nc([N+](=O)[O-])c1 114.3, Cl-H in hydrogen chloride (Cl) 103.0; formed C-Cl in chlorocyclopropane (ClC1CC1) 91.7, C-H in COC(=O)c1ccnc([N+](=O)[O-])c1 109.5; ΔH 217.3 - 201.2 = 16.1 kcal/mol